Electron affinities of radicals (computed, isolated molecules, 298.15 K, from a machine-learned potential, ±0.02 eV):

| radical | anion | electron affinity (eV) |
| --- | --- | --- |
| C=C(C)C([NH])(O)CP(C)C | C=C(C)C([NH-])(O)CP(C)C | 1.777 |
| [CH2]C(=O)NCC=CS | [CH2-]C(=O)NCC=CS | 1.795 |
| CCCCc1cccc(C[O])c1 | CCCCc1cccc(C[O-])c1 | 2.150 |
| [O]c1cccc(OCF)c1 | [O-]c1cccc(OCF)c1 | 2.456 |
| C=C(C)C(N)([O])CP(C)C | C=C(C)C(N)([O-])CP(C)C | 2.541 |
| C#CC=COC([CH]C(=O)O)C=C | C#CC=COC(C=C)[CH-]C(=O)O | 2.608 |
| CN(C)CNC(=O)c1cccc([S])c1 | CN(C)CNC(=O)c1cccc([S-])c1 | 2.676 |
| CC(=O)NCC=C[S] | CC(=O)NCC=C[S-] | 2.722 |
| CC(=O)[N]CC=CS | CC(=O)[N-]CC=CS | 2.827 |
| [C]#CC=COC(C=C)CC(=O)O | [C-]#CC=COC(C=C)CC(=O)O | 2.955 |
| CN(C)C[N]C(=O)c1cccc(S)c1 | CN(C)C[N-]C(=O)c1cccc(S)c1 | 3.162 |
| C#CC=COC(C=C)CC([O])=O | C#CC=COC(C=C)CC(=O)[O-] | 3.845 |